Electron affinities of radicals, calculated (isolated molecules, 298.15 K, ±2 kJ/mol)

radical	anion	electron affinity (kJ/mol)
[CH2]C(=O)c1cncc(C(=O)O)c1	[CH2-]C(=O)c1cncc(C(=O)O)c1	242
CC(=O)c1cncc(C([O])=O)c1	CC(=O)c1cncc(C(=O)[O-])c1	396